Computed positions (Å), relaxed molecules. Atoms in the order of the SMILES, hydrogens last

CS(=O)(=O)/C=N\CC#N

Bonds of each atom but hydrogen, with their lengths:
C1: S2 1.760, H10 1.086, H11 1.090, H12 1.087
S2: C1 1.760, O3 1.433, O4 1.434, C5 1.813
O3: S2 1.433
O4: S2 1.434
C5: S2 1.813, N6 1.262, H13 1.087
N6: C5 1.262, C7 1.469
C7: N6 1.469, C8 1.463, H14 1.087, H15 1.086
C8: C7 1.463, N9 1.157
N9: C8 1.157

Double bonds: S2=O3, S2=O4, C5=N6
Triple bond: C8#N9

C5=N6 Z: S2 and C7 on the same side

15
CS(=O)(=O)/C=N\CC#N
C 1.026 -1.306 1.074
S 0.590 -1.070 -0.615
O 0.588 -2.344 -1.270
O 1.350 0.025 -1.143
C -1.156 -0.584 -0.554
N -1.670 0.568 -0.598
C -0.858 1.792 -0.625
C -0.158 1.982 0.646
N 0.369 2.079 1.671
H 0.957 -0.360 1.602
H 2.056 -1.662 1.054
H 0.376 -2.065 1.501
H -1.807 -1.455 -0.547
H -0.125 1.771 -1.428
H -1.538 2.626 -0.772

N[C@@H](CCC(=O)O)c1ccc(Cl)cc1

Bonds of each atom but hydrogen, with their lengths:
N1: C2 1.458, H15 1.012, H16 1.012
C2: N1 1.458, C3 1.535, C8 1.512, H17 1.098
C3: C2 1.535, C4 1.521, H18 1.090, H19 1.091
C4: C3 1.521, C5 1.503, H20 1.088, H21 1.092
C5: C4 1.503, O6 1.207, O7 1.346
O6: C5 1.207
O7: C5 1.346, H22 0.966
C8: C2 1.512, C9 1.395, C14 1.394
C9: C8 1.395, C10 1.389, H23 1.083
C10: C9 1.389, C11 1.389, H24 1.079
C11: C10 1.389, Cl12 1.733, C13 1.386
Cl12: C11 1.733
C13: C11 1.386, C14 1.392, H25 1.080
C14: C8 1.394, C13 1.392, H26 1.080

Double bond: C5=O6
Aromatic bonds: C8:C9, C8:C14, C9:C10, C10:C11, C11:C13, C13:C14

C2 [C@@H]: H17, C3, C8 clockwise seen from N1

26
N[C@@H](CCC(=O)O)c1ccc(Cl)cc1
N -0.635 -1.906 -0.255
C -1.182 -0.564 -0.092
C -1.157 -0.184 1.395
C 0.207 -0.364 2.044
C 0.500 -1.796 2.394
O -0.322 -2.633 2.677
O 1.822 -2.047 2.422
C -0.398 0.428 -0.921
C -1.003 1.624 -1.308
C -0.306 2.587 -2.026
C 1.019 2.343 -2.365
Cl 1.900 3.537 -3.261
C 1.643 1.160 -2.002
C 0.930 0.206 -1.282
H -0.740 -2.218 -1.212
H -1.123 -2.561 0.342
H -2.229 -0.493 -0.416
H -1.470 0.856 1.485
H -1.886 -0.793 1.932
H 1.012 0.023 1.422
H 0.245 0.185 2.987
H 1.915 -2.969 2.695
H -2.039 1.805 -1.049
H -0.779 3.509 -2.326
H 2.672 0.988 -2.281
H 1.406 -0.721 -0.997

CC(C)(C)C[C@@H](N)C(C)(C)C

Bonds of each atom but hydrogen, with their lengths:
C1: C2 1.528, H12 1.091, H13 1.090, H14 1.091
C2: C1 1.528, C3 1.528, C4 1.527, C5 1.538
C3: C2 1.528, H15 1.091, H16 1.091, H17 1.091
C4: C2 1.527, H18 1.090, H19 1.092, H20 1.091
C5: C2 1.538, C6 1.533, H21 1.095, H22 1.090
C6: C5 1.533, N7 1.469, C8 1.546, H23 1.100
N7: C6 1.469, H24 1.011, H25 1.011
C8: C6 1.546, C9 1.531, C10 1.527, C11 1.527
C9: C8 1.531, H26 1.088, H27 1.093, H28 1.091
C10: C8 1.527, H29 1.091, H30 1.090, H31 1.089
C11: C8 1.527, H32 1.092, H33 1.091, H34 1.090

C6 [C@@H]: H23, N7, C8 clockwise seen from C5

34
CC(C)(C)C[C@@H](N)C(C)(C)C
C 1.956 0.403 1.548
C 1.087 -0.846 1.409
C 0.747 -1.363 2.806
C 1.870 -1.926 0.665
C -0.234 -0.500 0.701
C -0.142 -0.127 -0.783
N -0.422 -1.329 -1.580
C -1.108 1.008 -1.195
C -1.042 1.195 -2.713
C -2.546 0.680 -0.801
C -0.668 2.316 -0.541
H 2.875 0.169 2.087
H 2.234 0.815 0.578
H 1.428 1.179 2.104
H 0.141 -2.268 2.750
H 0.187 -0.616 3.371
H 1.655 -1.596 3.365
H 2.161 -1.597 -0.333
H 1.284 -2.843 0.572
H 2.782 -2.173 1.211
H -0.920 -1.350 0.782
H -0.691 0.313 1.266
H 0.869 0.256 -0.987
H -0.104 -1.210 -2.532
H 0.088 -2.117 -1.205
H -1.464 0.340 -3.238
H -0.010 1.338 -3.045
H -1.611 2.079 -3.006
H -3.226 1.432 -1.204
H -2.673 0.667 0.282
H -2.833 -0.295 -1.193
H 0.342 2.588 -0.854
H -0.676 2.255 0.548
H -1.339 3.124 -0.831

N#Cc1ccc(COC(=O)Cc2cccs2)cc1

Bonds of each atom but hydrogen, with their lengths:
N1: C2 1.158
C2: N1 1.158, C3 1.434
C3: C2 1.434, C4 1.397, C18 1.395
C4: C3 1.397, C5 1.385, H19 1.080
C5: C4 1.385, C6 1.396, H20 1.082
C6: C5 1.396, C7 1.503, C17 1.391
C7: C6 1.503, O8 1.440, H21 1.086, H22 1.088
O8: C7 1.440, C9 1.347
C9: O8 1.347, O10 1.203, C11 1.508
O10: C9 1.203
C11: C9 1.508, C12 1.504, H23 1.089, H24 1.086
C12: C11 1.504, C13 1.367, S16 1.717
C13: C12 1.367, C14 1.421, H25 1.081
C14: C13 1.421, C15 1.366, H26 1.080
C15: C14 1.366, S16 1.711, H27 1.077
S16: C12 1.717, C15 1.711
C17: C6 1.391, C18 1.388, H28 1.081
C18: C3 1.395, C17 1.388, H29 1.082

Double bond: C9=O10
Triple bond: N1#C2
Aromatic bonds: C3:C4, C3:C18, C4:C5, C5:C6, C6:C17, C12:C13, C12:S16, C13:C14, C14:C15, C15:S16, C17:C18

29
N#Cc1ccc(COC(=O)Cc2cccs2)cc1
N -4.600 -1.532 1.668
C -3.802 -0.960 1.054
C -2.809 -0.255 0.296
C -1.900 0.579 0.951
C -0.937 1.250 0.215
C -0.868 1.093 -1.170
C 0.219 1.793 -1.936
O 1.499 1.464 -1.365
C 1.900 0.198 -1.592
O 1.399 -0.530 -2.408
C 2.981 -0.202 -0.619
C 2.312 -0.518 0.690
C 1.478 -1.567 0.962
C 0.942 -1.520 2.277
C 1.378 -0.432 2.978
S 2.432 0.536 2.040
C -1.770 0.252 -1.813
C -2.746 -0.417 -1.088
H -1.948 0.688 2.024
H -0.218 1.882 0.720
H 0.150 2.872 -1.836
H 0.200 1.517 -2.988
H 3.696 0.611 -0.502
H 3.490 -1.078 -1.011
H 1.248 -2.335 0.237
H 0.269 -2.260 2.684
H 1.148 -0.158 3.994
H -1.695 0.105 -2.881
H -3.447 -1.076 -1.582